**Vibrations (computed, gas phase, harmonic)**

**CS(=O)(=O)c1cccc(/C=C\C=O)c1, C10H10O3S**

Vibrational wavenumbers, cm⁻¹: 30, 33, 76, 110, 132, 165, 204, 217, 246, 276, 309, 316, 366, 389, 437, 460, 491, 535, 557, 572, 674, 700, 736, 773, 788, 824, 871, 936, 955, 975, 978, 1008, 1010, 1014, 1025, 1084, 1110, 1125, 1182, 1189, 1208, 1249, 1323, 1338, 1352, 1382, 1388, 1428, 1459, 1462, 1463, 1514, 1618, 1641, 1667, 1738, 2970, 3060, 3156, 3166, 3176, 3190, 3191, 3194, 3204, 3215
Zero-point energy: 476.3 kJ/mol
Entropy at 298.15 K (vibrations below 60 cm^-1 counted as 60): 481.0 J/(mol K)
Rotational constants (GHz): 1.499, 0.286, 0.267

**CS(=O)(=O)c1cccc(/C=C\CC#N)c1, C11H11NO2S**

Vibrational wavenumbers, cm⁻¹: 34, 46, 75, 88, 121, 143, 161, 205, 225, 260, 283, 315, 321, 356, 394, 431, 440, 464, 495, 538, 564, 579, 681, 697, 728, 745, 786, 820, 884, 895, 936, 944, 958, 978, 985, 992, 1004, 1014, 1025, 1107, 1121, 1182, 1187, 1229, 1246, 1261, 1316, 1341, 1358, 1358, 1375, 1439, 1458, 1462, 1466, 1478, 1512, 1620, 1647, 1694, 2298, 3049, 3055, 3104, 3156, 3164, 3172, 3180, 3186, 3200, 3214, 3221
Zero-point energy: 523.2 kJ/mol
Entropy at 298.15 K (vibrations below 60 cm^-1 counted as 60): 499.2 J/(mol K)
Rotational constants (GHz): 0.815, 0.438, 0.341

**CS(=O)(=O)c1cccc(/C=C/OC(F)(F)F)c1, C10H9F3O3S**

Vibrational wavenumbers, cm⁻¹: 12, 28, 41, 51, 73, 106, 135, 171, 203, 225, 250, 265, 300, 310, 318, 387, 430, 443, 454, 488, 498, 539, 577, 593, 626, 660, 686, 701, 722, 777, 808, 842, 892, 922, 938, 944, 954, 975, 980, 1003, 1014, 1104, 1118, 1157, 1186, 1188, 1216, 1238, 1253, 1302, 1322, 1341, 1347, 1352, 1371, 1381, 1458, 1462, 1463, 1513, 1621, 1646, 1725, 3060, 3166, 3176, 3181, 3184, 3198, 3202, 3215, 3215
Zero-point energy: 476.7 kJ/mol
Entropy at 298.15 K (vibrations below 60 cm^-1 counted as 60): 539.4 J/(mol K)
Rotational constants (GHz): 0.791, 0.173, 0.151

**CS(=O)(=O)c1cccc(/C=C\OC(F)(F)F)c1, C10H9F3O3S**

Vibrational wavenumbers, cm⁻¹: 11, 22, 33, 69, 86, 111, 122, 183, 187, 212, 248, 265, 318, 328, 400, 426, 433, 438, 448, 508, 519, 544, 591, 608, 631, 654, 694, 701, 750, 772, 792, 820, 866, 924, 939, 944, 950, 975, 978, 1009, 1013, 1096, 1112, 1128, 1185, 1196, 1221, 1231, 1262, 1287, 1319, 1334, 1342, 1352, 1380, 1437, 1459, 1462, 1467, 1518, 1619, 1645, 1723, 3060, 3166, 3176, 3186, 3193, 3196, 3212, 3229, 3244
Zero-point energy: 478.3 kJ/mol
Entropy at 298.15 K (vibrations below 60 cm^-1 counted as 60): 533.4 J/(mol K)
Rotational constants (GHz): 1.348, 0.144, 0.138